**Conformers (computed, isolated molecules, atoms numbered as in the SMILES, hydrogens last, ±0.004 eV)**

**Cc1ccc(CC(=S)OCc2ccccc2)cc1**

{"conformer": "1", "shape": "C4-C5-C6-C7 -103°; C5-C6-C7-S8 -106°; C6-C7-O9-C10 -167°; C7-O9-C10-C11 75°; O9-C10-C11-C12 -143°", "energy_above_the_lowest_ev": 0.000}
{"conformer": "2", "shape": "C4-C5-C6-C7 -94°; C5-C6-C7-S8 -106°; C6-C7-O9-C10 -174°; C7-O9-C10-C11 171°; O9-C10-C11-C12 -55°", "energy_above_the_lowest_ev": 0.032}
{"conformer": "3", "shape": "C4-C5-C6-C7 -85°; C5-C6-C7-S8 -104°; C6-C7-O9-C10 -173°; C7-O9-C10-C11 172°; O9-C10-C11-C12 -61°", "energy_above_the_lowest_ev": 0.032}
{"conformer": "4", "shape": "C4-C5-C6-C7 -93°; C5-C6-C7-S8 -116°; C6-C7-O9-C10 -174°; C7-O9-C10-C11 167°; O9-C10-C11-C12 -50°", "energy_above_the_lowest_ev": 0.035}
{"conformer": "5", "shape": "C4-C5-C6-C7 81°; C5-C6-C7-S8 101°; C6-C7-O9-C10 176°; C7-O9-C10-C11 -179°; O9-C10-C11-C12 -57°", "energy_above_the_lowest_ev": 0.057}

**O=CN(CCC(=O)O)CC(F)F**

{"conformer": "1", "shape": "O1-C2-N3-C4 2°; C2-N3-C4-C5 -74°; N3-C4-C5-C6 -68°; C4-C5-C6-O7 -6°; C5-C6-O8-H18 179°", "energy_above_the_lowest_ev": 0.000}
{"conformer": "2", "shape": "O1-C2-N3-C4 178°; C2-N3-C4-C5 109°; N3-C4-C5-C6 81°; C4-C5-C6-O7 16°; C5-C6-O8-H18 -180°", "energy_above_the_lowest_ev": 0.015}
{"conformer": "3", "shape": "O1-C2-N3-C4 -176°; C2-N3-C4-C5 -115°; N3-C4-C5-C6 54°; C4-C5-C6-O7 -127°; C5-C6-O8-H18 -180°", "energy_above_the_lowest_ev": 0.046}
{"conformer": "4", "shape": "O1-C2-N3-C4 -177°; C2-N3-C4-C5 -111°; N3-C4-C5-C6 179°; C4-C5-C6-O7 3°; C5-C6-O8-H18 -179°", "energy_above_the_lowest_ev": 0.051}
{"conformer": "5", "shape": "O1-C2-N3-C4 178°; C2-N3-C4-C5 106°; N3-C4-C5-C6 -179°; C4-C5-C6-O7 4°; C5-C6-O8-H18 -179°", "energy_above_the_lowest_ev": 0.058}